Bonds broken and formed, computed (isolated molecules, 298.15 K, bond dissociation enthalpies in kJ/mol, machine-learned potential, ±2 kJ/mol):

COC(=O)CC(F)S + F → FC(F)S + COC(C)=O: ΔH 29.8 kJ/mol
  broken: C-C in COC(=O)CC(F)S 351.3, F-H in F 570.3
  formed: C-F in FC(F)S 479.7, C-H in COC(C)=O 412.1